Relaxed molecules: calculated positions (Å); atoms in the order of the SMILES, hydrogens last

Positions:
C1 4.137 2.304 0.962
C2 2.781 1.838 0.688
C3 1.657 1.456 0.464
C4 0.326 1.004 0.201
C5 -0.671 1.911 -0.171
C6 -1.962 1.462 -0.414
C7 -2.270 0.111 -0.290
C8 -1.288 -0.808 0.081
C9 -1.605 -2.276 0.166
C10 -1.353 -2.942 -1.171
F11 -1.658 -4.294 -1.087
C12 0.004 -0.351 0.322
H13 4.837 1.472 0.966
H14 4.458 3.018 0.205
H15 4.185 2.795 1.933
H16 -0.427 2.960 -0.259
H17 -2.731 2.165 -0.696
H18 -3.279 -0.232 -0.476
H19 -0.987 -2.758 0.923
H20 -2.649 -2.425 0.442
H21 -1.978 -2.507 -1.950
H22 -0.306 -2.854 -1.462
H23 0.778 -1.049 0.617

Bonds of each atom but hydrogen, with their lengths:
C1: C2 1.460, H13 1.087, H14 1.089, H15 1.089
C2: C1 1.460, C3 1.208
C3: C2 1.208, C4 1.430
C4: C3 1.430, C5 1.398, C12 1.398
C5: C4 1.398, C6 1.388, H16 1.081
C6: C5 1.388, C7 1.391, H17 1.079
C7: C6 1.391, C8 1.395, H18 1.082
C8: C7 1.395, C9 1.504, C12 1.391
C9: C8 1.504, C10 1.515, H19 1.090, H20 1.090
C10: C9 1.515, F11 1.389, H21 1.089, H22 1.090
F11: C10 1.389
C12: C4 1.398, C8 1.391, H23 1.083

Triple bond: C2#C3
Aromatic bonds: C4:C5, C4:C12, C5:C6, C6:C7, C7:C8, C8:C12

SMILES: CC#Cc1cccc(CCF)c1

Positions:
N1 0.291 2.730 1.677
C2 -0.267 1.809 1.260
C3 -0.958 0.642 0.713
Cl4 -2.695 0.993 0.543
C5 -0.420 0.264 -0.663
O6 0.973 -0.031 -0.572
C7 1.278 -1.339 -0.510
F8 0.943 -1.989 -1.627
F9 2.573 -1.455 -0.326
F10 0.643 -1.959 0.495
H11 -0.861 -0.189 1.405
H12 -0.518 1.106 -1.342
H13 -0.981 -0.583 -1.050

Bonds of each atom but hydrogen, with their lengths:
N1: C2 1.155
C2: N1 1.155, C3 1.462
C3: C2 1.462, Cl4 1.780, C5 1.525, H11 1.086
Cl4: C3 1.780
C5: C3 1.525, O6 1.427, H12 1.086, H13 1.087
O6: C5 1.427, C7 1.345
C7: O6 1.345, F8 1.335, F9 1.313, F10 1.341
F8: C7 1.335
F9: C7 1.313
F10: C7 1.341

Triple bond: N1#C2

SMILES: N#C[C@@H](Cl)COC(F)(F)F

Positions:
C1 -3.472 1.460 -0.567
O2 -2.696 0.267 -0.748
C3 -1.415 0.481 -1.026
O4 -0.921 1.565 -1.217
C5 -0.608 -0.805 -1.085
N6 0.392 -0.789 -2.140
C7 0.027 -0.974 0.304
O8 -0.591 -0.685 1.315
N9 1.280 -1.473 0.278
C10 2.084 -1.551 1.467
S11 3.341 -0.255 1.572
C12 2.256 1.179 1.663
H13 -3.081 2.028 0.272
H14 -4.481 1.121 -0.365
H15 -3.441 2.070 -1.466
H16 -1.284 -1.648 -1.224
H17 -0.022 -1.056 -3.021
H18 0.732 0.162 -2.248
H19 1.702 -1.553 -0.636
H20 2.626 -2.494 1.500
H21 1.413 -1.488 2.320
H22 2.898 2.049 1.773
H23 1.669 1.286 0.753
H24 1.591 1.104 2.520

Bonds of each atom but hydrogen, with their lengths:
C1: O2 1.435, H13 1.086, H14 1.083, H15 1.087
O2: C1 1.435, C3 1.328
C3: O2 1.328, O4 1.206, C5 1.519
O4: C3 1.206
C5: C3 1.519, N6 1.454, C7 1.537, H16 1.089
N6: C5 1.454, H17 1.009, H18 1.016
C7: C5 1.537, O8 1.220, N9 1.349
O8: C7 1.220
N9: C7 1.349, C10 1.437, H19 1.010
C10: N9 1.437, S11 1.809, H20 1.088, H21 1.087
S11: C10 1.809, C12 1.801
C12: S11 1.801, H22 1.087, H23 1.088, H24 1.087

Double bonds: C3=O4, C7=O8

SMILES: COC(=O)[C@@H](N)C(=O)NCSC

Positions:
Si1 0.242 0.245 1.310
C2 0.318 0.278 -0.543
C3 -0.502 -0.479 -1.270
Cl4 -0.495 -0.507 -2.999
H5 1.536 -0.187 1.871
H6 -0.815 -0.702 1.711
H7 -0.066 1.587 1.837
H8 1.027 0.908 -1.067
H9 -1.245 -1.143 -0.850

Bonds of each atom but hydrogen, with their lengths:
Si1: C2 1.855, H5 1.475, H6 1.475, H7 1.474
C2: Si1 1.855, C3 1.332, H8 1.084
C3: C2 1.332, Cl4 1.729, H9 1.081
Cl4: C3 1.729

Double bond: C2=C3

SMILES: [SiH3]/C=C/Cl

Positions:
F1 -1.113 2.392 0.125
C2 -0.353 1.589 0.916
Cl3 -1.265 1.238 2.407
C4 -0.032 0.349 0.177
C5 -0.512 -0.183 -0.972
C6 0.196 -1.416 -1.151
C7 1.040 -1.522 -0.098
O8 0.919 -0.447 0.727
H9 0.535 2.132 1.228
H10 -1.268 0.248 -1.602
H11 0.090 -2.120 -1.956
H12 1.763 -2.259 0.199

Bonds of each atom but hydrogen, with their lengths:
F1: C2 1.359
C2: F1 1.359, Cl3 1.783, C4 1.479, H9 1.087
Cl3: C2 1.783
C4: C2 1.479, C5 1.354, O8 1.357
C5: C4 1.354, C6 1.433, H10 1.074
C6: C5 1.433, C7 1.354, H11 1.075
C7: C6 1.354, O8 1.360, H12 1.074
O8: C4 1.357, C7 1.360

Aromatic bonds: C4:C5, C4:O8, C5:C6, C6:C7, C7:O8

SMILES: F[C@@H](Cl)c1ccco1

Positions:
C1 -0.727 -0.195 2.043
N2 0.377 0.151 1.170
C3 0.153 1.039 0.138
C4 -0.997 1.675 -0.140
C5 -1.079 2.683 -1.236
O6 -2.011 2.313 -2.248
C7 1.485 -0.737 1.078
S8 1.157 -2.309 0.244
C9 0.645 -1.837 -1.380
O10 0.034 -2.921 0.894
O11 2.409 -3.004 0.149
H12 -1.518 -0.734 1.517
H13 -0.360 -0.830 2.844
H14 -1.141 0.720 2.467
H15 1.034 1.247 -0.461
H16 -1.899 1.478 0.424
H17 -0.085 2.845 -1.665
H18 -1.439 3.642 -0.865
H19 -1.818 1.407 -2.498
H20 2.315 -0.272 0.547
H21 1.829 -1.055 2.064
H22 1.455 -1.309 -1.876
H23 0.431 -2.771 -1.896
H24 -0.249 -1.224 -1.311

Bonds of each atom but hydrogen, with their lengths:
C1: N2 1.449, H12 1.092, H13 1.086, H14 1.090
N2: C1 1.449, C3 1.380, C7 1.423
C3: N2 1.380, C4 1.343, H15 1.085
C4: C3 1.343, C5 1.491, H16 1.082
C5: C4 1.491, O6 1.425, H17 1.095, H18 1.089
O6: C5 1.425, H19 0.959
C7: N2 1.423, S8 1.810, H20 1.090, H21 1.092
S8: C7 1.810, C9 1.767, O10 1.435, O11 1.435
C9: S8 1.767, H22 1.087, H23 1.088, H24 1.086
O10: S8 1.435
O11: S8 1.435

Double bonds: C3=C4, S8=O10, S8=O11

SMILES: CN(/C=C/CO)CS(C)(=O)=O